Tautomeric equilibria, calculated (isolated molecules, 298.15 K, from a machine-learned potential, ±0.02 eV)

tautomer A	tautomer B	ΔH (A to B) (eV)	ΔG (A to B) (eV)	B at equilibrium (%)
N=c1[nH]c(=O)[nH]cc1-c1ccco1	Nc1nc(=O)[nH]cc1-c1ccco1	-0.058	-0.054	89
N=c1nc(O)[nH]cc1-c1ccco1	Nc1nc(=O)[nH]cc1-c1ccco1	-0.600	-0.599	>99
Nc1nc(O)ncc1-c1ccco1	Nc1nc(=O)[nH]cc1-c1ccco1	0.063	0.058	9
N=c1[nH]c(O)ncc1-c1ccco1	Nc1nc(=O)[nH]cc1-c1ccco1	-0.521	-0.527	>99
COC(=O)C1C=NC(=N)N=C1	COC(=O)c1cnc(N)nc1	-1.680	-1.685	>99
COC(=O)c1cnc(=N)[nH]c1	COC(=O)c1cnc(N)nc1	-0.687	-0.699	>99
COC(O)=C1C=NC(=N)N=C1	COC(=O)c1cnc(N)nc1	-2.178	-2.175	>99
COC(O)=CCc1cccc(C2CC2)c1	COC(=O)CCc1cccc(C2CC2)c1	-1.112	-1.105	>99
CC(O)=Nc1cnc(O)nc1	CC(=O)Nc1cnc(O)nc1	-0.457	-0.479	>99
C=C(O)Nc1cnc(=O)[nH]c1	CC(=O)Nc1cnc(O)nc1	-1.202	-1.209	>99
CC(O)=Nc1cnc(=O)[nH]c1	CC(=O)Nc1cnc(O)nc1	-0.572	-0.590	>99
CC(=O)Nc1cnc(=O)[nH]c1	CC(=O)Nc1cnc(O)nc1	-0.116	-0.105	98
CC(O)=C1COC(C(C)C)C1	CC(=O)C1COC(C(C)C)C1	-0.410	-0.415	>99
C=C(O)C1COC(C(C)C)C1	CC(=O)C1COC(C(C)C)C1	-0.467	-0.521	>99
C=C(O)OC=CCOC(C)=O	CC(=O)OC=CCOC(C)=O	-0.997	-1.070	>99
C=C(O)OCC=COC(C)=O	CC(=O)OC=CCOC(C)=O	-1.129	-1.150	>99
C=C(O)OC=CCOC(=C)O	CC(=O)OC=CCOC(C)=O	-2.249	-2.296	>99
C=C(O)C1N=c2ccc(CC)cc2=N1	CCc1ccc2nc(C(C)=O)[nH]c2c1	-1.978	-2.020	>99
CCc1ccc2[nH]c(C(C)=O)nc2c1	CCc1ccc2nc(C(C)=O)[nH]c2c1	-0.010	-0.009	58
C=C(O)c1nc2ccc(CC)cc2[nH]1	CCc1ccc2nc(C(C)=O)[nH]c2c1	-0.467	-0.502	>99
CCc1ccc2c(c1)=NC(C(C)=O)N=2	CCc1ccc2nc(C(C)=O)[nH]c2c1	-1.534	-1.529	>99
OCOC(O)=C(O)C1CC1	O=C(OCO)C(O)C1CC1	-1.158	-1.142	>99
OCOC(O)C(O)=C1CC1	O=C(OCO)C(O)C1CC1	-1.527	-1.502	>99
O=C(C1CC1)C(O)OCO	O=C(OCO)C(O)C1CC1	-0.483	-0.456	>99